Conformers of C[C@H](c1ccccc1)[C@H]1CC[C@@H](SCc2cncs2)C1, computed (gas phase, atoms numbered as in the SMILES, hydrogens last, ±0.1 kcal/mol):

conformer: shape | ΔE (kcal/mol)
1: C1-C2-C3-C4 121°; C1-C2-C9-C10 -177°; C11-C12-S13-C14 -179°; C12-S13-C14-C15 56°; S13-C14-C15-C16 -123° | 0.00
2: C1-C2-C3-C4 122°; C1-C2-C9-C10 -177°; C11-C12-S13-C14 -82°; C12-S13-C14-C15 62°; S13-C14-C15-C16 -121° | 0.92
3: C1-C2-C3-C4 143°; C1-C2-C9-C10 66°; C11-C12-S13-C14 -179°; C12-S13-C14-C15 56°; S13-C14-C15-C16 -123° | 1.13
4: C1-C2-C3-C4 -58°; C1-C2-C9-C10 -177°; C11-C12-S13-C14 -69°; C12-S13-C14-C15 -57°; S13-C14-C15-C16 -63° | 1.21
5: C1-C2-C3-C4 123°; C1-C2-C9-C10 -176°; C11-C12-S13-C14 78°; C12-S13-C14-C15 -62°; S13-C14-C15-C16 116° | 1.34